## Acidities, calculated (isolated molecules, 298.15 K, machine-learned potential, ±2 kJ/mol)

### C#CC(C=C)OC=CCN

ion formed	atom	deprotonation enthalpy (kJ/mol)
[C-]#CC(C=C)OC=CCN	C	1530
C#CC(C=C)OC=CC[NH-]	N	1640

### Oc1ccccc1Cl

ion formed	atom	deprotonation enthalpy (kJ/mol)
[O-]c1ccccc1Cl	O	1440

### C1CC2CSOC2CN1

ion formed	atom	deprotonation enthalpy (kJ/mol)
C1CC2CSOC2C[N-]1	N	1599